**Electron affinities of radicals, computed (isolated molecules, 298.15 K, ±2 kJ/mol)**

radical: anion | electron affinity (kJ/mol)
- [NH]Nc1ccc(Br)cc1: [NH-]Nc1ccc(Br)cc1 | 79
- N[N]c1ccc(Br)cc1: N[N-]c1ccc(Br)cc1 | 141
- C[C](C=O)CCBr: C[C-](C=O)CCBr | 191
- C=CC(=O)OC[N]C(C)=O: C=CC(=O)OC[N-]C(C)=O | 297
- [CH2]C(=O)NCOC(=O)C=C: C=CC(=O)OCNC([CH2-])=O | 179
- C=CC(CF)CCC[O]: C=CC(CF)CCC[O-] | 204
- CC(C)(Cl)CC([O])=O: CC(C)(Cl)CC(=O)[O-] | 364
- O=C([CH]B(O)O)OP(=O)(O)O: O=C([CH-]B(O)O)OP(=O)(O)O | 350
- [O]P(=O)(O)OC(=O)CB(O)O: O=C(CB(O)O)OP(=O)([O-])O | 507